Electron affinities of radicals (computed, gas phase, 298.15 K, ±1.8 kJ/mol):

| radical | anion | electron affinity (kJ/mol) |
| --- | --- | --- |
| [O]CCC=CCF | [O-]CCC=CCF | 213.3 |